Computed heats of reaction (isolated molecules, 298.15 K, ±3 kJ/mol):

| reaction | type | reaction enthalpy (kJ/mol) |
| --- | --- | --- |
| CC(C)C(N)C(=O)NCN + C (methane) -> CC(C)C (isobutane) + NCNC(=O)CN | exchange of groups with methane | 22.3 |
| CC(C)C(N)C(=O)NCN + ClCl (chlorine) -> CC(C)(Cl)C(N)C(=O)NCN + Cl (hydrogen chloride) | chlorination of a saturated carbon | -131.4 |
| CC(C)C(N)C(=O)NCN + O (water) -> CC(C)C(N)C(=O)O + NCN | hydrolysis of the C(=O)-N bond | 36.4 |
| CC(C)C(N)C(=O)NCN + C (methane) -> CC(N)C(=O)NCN + CCC (propane) | exchange of groups with methane | 17.3 |
| CS(=O)(=O)OCCC(=O)O + O (water) -> CS(=O)(=O)O + O=C(O)CCO | hydrolysis of the sulfonate or sulfate | 13.4 |
| CS(=O)(=O)OCCC(=O)O + CN (methylamine) -> CNC(=O)CCOS(C)(=O)=O + O (water) | condensation of the acid with methylamine | -27.2 |
| CS(=O)(=O)OCCC(=O)O + ClCl (chlorine) -> CS(=O)(=O)OC(Cl)CC(=O)O + Cl (hydrogen chloride) | chlorination of a saturated carbon | -118.3 |
| CS(=O)(=O)OCCC(=O)O + C (methane) -> CCCOS(C)(=O)=O + O=CO (formic acid) | exchange of groups with methane | 41.3 |
| NCNc1cccc(S)c1 + O[N+](=O)[O-] (nitric acid) -> NCNc1cc(S)cc([N+](=O)[O-])c1 + O (water) | nitration of the aromatic ring with nitric acid | -126.6 |
| NCNc1cccc(S)c1 + ClCl (chlorine) -> NCNc1cc(S)ccc1Cl + Cl (hydrogen chloride) | chlorination of the aromatic ring | -127.0 |
| NCNc1cccc(S)c1 + O[N+](=O)[O-] (nitric acid) -> NCNc1cccc(S)c1[N+](=O)[O-] + O (water) | nitration of the aromatic ring with nitric acid | -114.8 |
| NCNc1cccc(S)c1 + ClCl (chlorine) -> NC(Cl)Nc1cccc(S)c1 + Cl (hydrogen chloride) | chlorination of a saturated carbon | -141.8 |
| CCCOC(=O)C(N)c1ccccc1 + O (water) -> CCCO (1-propanol) + NC(C(=O)O)c1ccccc1 | hydrolysis of the C(=O)-O bond | 26.1 |
| CCCOC(=O)C(N)c1ccccc1 + ClCl (chlorine) -> CC(Cl)COC(=O)C(N)c1ccccc1 + Cl (hydrogen chloride) | chlorination of a saturated carbon | -126.9 |
| CCCOC(=O)C(N)c1ccccc1 + C (methane) -> CCCOC(C)=O + NCc1ccccc1 (aminomethylbenzene) | exchange of groups with methane | 20.5 |
| CCCOC(=O)C(N)c1ccccc1 + ClCl (chlorine) -> CCCOC(=O)C(N)c1cccc(Cl)c1 + Cl (hydrogen chloride) | chlorination of the aromatic ring | -122.9 |
| COCCOC(=S)Cc1ccco1 + ClCl (chlorine) -> COCCOC(=S)Cc1ccc(Cl)o1 + Cl (hydrogen chloride) | chlorination of the aromatic ring | -110.7 |
| COCCOC(=S)Cc1ccco1 + ClCl (chlorine) -> COCCOC(=S)C(Cl)c1ccco1 + Cl (hydrogen chloride) | chlorination of a saturated carbon | -101.1 |
| COCCOC(=S)Cc1ccco1 + ClCl (chlorine) -> COC(Cl)COC(=S)Cc1ccco1 + Cl (hydrogen chloride) | chlorination of a saturated carbon | -140.2 |
| COCCOC(=S)Cc1ccco1 + O[N+](=O)[O-] (nitric acid) -> COCCOC(=S)Cc1ccc([N+](=O)[O-])o1 + O (water) | nitration of the aromatic ring with nitric acid | -109.8 |
| COC(=O)c1ccc(C#N)nn1 + C (methane) -> C#N (hydrogen cyanide) + COC(=O)c1ccc(C)nn1 | exchange of groups with methane | 5.2 |
| COC(=O)c1ccc(C#N)nn1 + O[N+](=O)[O-] (nitric acid) -> COC(=O)c1nnc(C#N)cc1[N+](=O)[O-] + O (water) | nitration of the aromatic ring with nitric acid | -74.9 |
| COC(=O)c1ccc(C#N)nn1 + C (methane) -> COC=O (methyl formate) + Cc1ccc(C#N)nn1 | exchange of groups with methane | 13.2 |
| COC(=O)c1ccc(C#N)nn1 + ClCl (chlorine) -> COC(=O)c1cc(Cl)c(C#N)nn1 + Cl (hydrogen chloride) | chlorination of the aromatic ring | -109.8 |
| C=CC1(SC)CCCN1 + OO (hydrogen peroxide) -> C=CC1(S(C)=O)CCCN1 + O (water) | oxidation of the sulfur atom with hydrogen peroxide | -221.5 |
| C=CC1(SC)CCCN1 + O (water) -> CSC1(CCO)CCCN1 | addition of water to the C=C bond | -40.6 |
| C=CC1(SC)CCCN1 + Cl (hydrogen chloride) -> CSC1(CCCl)CCCN1 | addition of hydrogen chloride to the C=C bond | -60.0 |
| C=CC1(SC)CCCN1 + [H][H] (hydrogen) -> CCC1(SC)CCCN1 | hydrogenation of the C=C bond | -123.4 |
| COCCC(OC(C)=O)P(C)C + C (methane) -> CC (ethane) + COCCC(OC=O)P(C)C | exchange of groups with methane | 45.9 |
| COCCC(OC(C)=O)P(C)C + C (methane) -> CC(=O)OC(C)P(C)C + CCOC | exchange of groups with methane | 12.0 |
| COCCC(OC(C)=O)P(C)C + O (water) -> CC(=O)O (acetic acid) + COCCC(O)P(C)C | hydrolysis of the C(=O)-O bond | 8.8 |
| COCCC(OC(C)=O)P(C)C + ClCl (chlorine) -> COCCC(OC(C)=O)P(C)CCl + Cl (hydrogen chloride) | chlorination of a saturated carbon | -105.6 |